## Conformers (calculated, isolated molecules, atoms numbered as in the SMILES, hydrogens last, from a machine-learned potential, ±0.1 kcal/mol)

### C=C(C)[C@@](N)(O)CCF

conformer: shape | energy above the lowest (kcal/mol)
1: C1-C2-C4-N5 22°; C2-C4-N5-H15 171°; C2-C4-O6-H17 167°; C2-C4-C7-C8 169°; C4-C7-C8-F9 54° | 0.00
2: C1-C2-C4-N5 38°; C2-C4-N5-H15 173°; C2-C4-O6-H17 80°; C2-C4-C7-C8 -52°; C4-C7-C8-F9 -60° | 0.18
3: C1-C2-C4-N5 19°; C2-C4-N5-H15 -179°; C2-C4-O6-H17 -63°; C2-C4-C7-C8 -166°; C4-C7-C8-F9 -65° | 0.29
4: C1-C2-C4-N5 -113°; C2-C4-N5-H15 41°; C2-C4-O6-H17 -157°; C2-C4-C7-C8 -58°; C4-C7-C8-F9 -176° | 0.88
5: C1-C2-C4-N5 112°; C2-C4-N5-H15 -163°; C2-C4-O6-H17 -83°; C2-C4-C7-C8 -173°; C4-C7-C8-F9 -68° | 1.04

### C=C(C)[C@@](N)(O)Cc1ccc([N+](=O)[O-])cc1

1: C1-C2-C4-N5 -140°; C2-C4-N5-H22 174°; C2-C4-O6-H24 -58°; C2-C4-C7-C8 172°; C4-C7-C8-C9 82° | 0.00
2: C1-C2-C4-N5 -121°; C2-C4-N5-H22 59°; C2-C4-O6-H24 64°; C2-C4-C7-C8 -67°; C4-C7-C8-C9 89° | 0.28
3: C1-C2-C4-N5 -152°; C2-C4-N5-H22 170°; C2-C4-O6-H24 -51°; C2-C4-C7-C8 52°; C4-C7-C8-C9 81° | 0.99
4: C1-C2-C4-N5 -7°; C2-C4-N5-H22 -176°; C2-C4-O6-H24 -71°; C2-C4-C7-C8 174°; C4-C7-C8-C9 77° | 1.13
5: C1-C2-C4-N5 19°; C2-C4-N5-H22 55°; C2-C4-O6-H24 62°; C2-C4-C7-C8 51°; C4-C7-C8-C9 72° | 1.79

### C=C(C)C[C@@](N)(O)B(O)O

1: C1-C2-C4-C5 121°; C2-C4-C5-N6 -165°; C4-C5-N6-H18 -168°; C4-C5-O7-H20 -68°; C4-C5-B8-O9 -137°; hydrogen bond O9-H···O7 2.13 Å | 0.00
2: C1-C2-C4-C5 95°; C2-C4-C5-N6 64°; C4-C5-N6-H18 172°; C4-C5-O7-H20 -48°; C4-C5-B8-O9 -86°; hydrogen bond O9-H···O7 2.24 Å | 0.84
3: C1-C2-C4-C5 -89°; C2-C4-C5-N6 71°; C4-C5-N6-H18 61°; C4-C5-O7-H20 -49°; C4-C5-B8-O9 -90°; hydrogen bond O9-H···O7 2.12 Å | 3.54
4: C1-C2-C4-C5 -123°; C2-C4-C5-N6 173°; C4-C5-N6-H18 -178°; C4-C5-O7-H20 -52°; C4-C5-B8-O9 130° | 9.22

### C=C(C)C[C@@](N)(O)C(=O)O

1: C1-C2-C4-C5 86°; C2-C4-C5-N6 175°; C4-C5-N6-H18 161°; C4-C5-O7-H20 91°; C4-C5-C8-O9 -94°; hydrogen bond O7-H···O9 2.16 Å; hydrogen bond O10-H···N6 2.02 Å | 0.00
2: C1-C2-C4-C5 -93°; C2-C4-C5-N6 178°; C4-C5-N6-H18 165°; C4-C5-O7-H20 104°; C4-C5-C8-O9 -101°; hydrogen bond O7-H···O9 2.06 Å; hydrogen bond O10-H···N6 2.07 Å | 0.49
3: C1-C2-C4-C5 98°; C2-C4-C5-N6 -63°; C4-C5-N6-H18 170°; C4-C5-O7-H20 148°; C4-C5-C8-O9 -145°; hydrogen bond O7-H···O9 2.09 Å | 0.94
4: C1-C2-C4-C5 -73°; C2-C4-C5-N6 -45°; C4-C5-N6-H18 -86°; C4-C5-O7-H20 -148°; C4-C5-C8-O9 80°; hydrogen bond O10-H···O7 1.93 Å | 2.13

### C=C(C)C[C@@](N)(O)C=O

1: C1-C2-C4-C5 102°; C2-C4-C5-N6 -59°; C4-C5-N6-H17 167°; C4-C5-O7-H19 117°; C4-C5-C8-O9 -118°; hydrogen bond O7-H···O9 2.01 Å | 0.00
2: C1-C2-C4-C5 99°; C2-C4-C5-N6 -52°; C4-C5-N6-H17 -99°; C4-C5-O7-H19 -153°; C4-C5-C8-O9 107°; hydrogen bond N6-H···O9 2.20 Å | 1.49
3: C1-C2-C4-C5 104°; C2-C4-C5-N6 64°; C4-C5-N6-H17 53°; C4-C5-O7-H19 111°; C4-C5-C8-O9 -111°; hydrogen bond O7-H···O9 2.02 Å | 1.89
4: C1-C2-C4-C5 9°; C2-C4-C5-N6 169°; C4-C5-N6-H17 52°; C4-C5-O7-H19 140°; C4-C5-C8-O9 -136°; hydrogen bond O7-H···O9 2.08 Å | 2.49
5: C1-C2-C4-C5 -17°; C2-C4-C5-N6 59°; C4-C5-N6-H17 44°; C4-C5-O7-H19 111°; C4-C5-C8-O9 -109°; hydrogen bond O7-H···O9 2.00 Å | 3.32